## Computed reaction thermochemistry (isolated molecules, 298.15 K, ±3 kJ/mol)

{"reaction": "FC(F)(F)Oc1cccc2ccccc12 + ClCl = FC(F)(F)Oc1cccc2c(Cl)cccc12 + Cl", "type": "chlorination of the aromatic ring", "delta_h_kj_per_mol": -120.4, "delta_g_kj_per_mol": -117.6}
{"reaction": "FC(F)(F)c1cccc2ccccc12 + C = Cc1cccc2ccccc12 + FC(F)F", "type": "exchange of groups with methane", "delta_h_kj_per_mol": 17.7, "delta_g_kj_per_mol": 9.8}
{"reaction": "NC(=O)c1cccc2ccccc12 + C = Cc1cccc2ccccc12 + NC=O", "type": "exchange of groups with methane", "delta_h_kj_per_mol": 26.6, "delta_g_kj_per_mol": 16.3}
{"reaction": "NCc1cccc2ccccc12 + C = CN + Cc1cccc2ccccc12", "type": "exchange of groups with methane", "delta_h_kj_per_mol": 14.9, "delta_g_kj_per_mol": 6.5}
{"reaction": "Nc1ccc(-c2cccc3ccccc23)cc1 + O[N+](=O)[O-] = Nc1ccc(-c2cccc3c([N+](=O)[O-])cccc23)cc1 + O", "type": "nitration of the aromatic ring with nitric acid", "delta_h_kj_per_mol": -113.3, "delta_g_kj_per_mol": -106.5}
{"reaction": "Nc1cccc2ccccc12 + O[N+](=O)[O-] = Nc1cccc2cccc([N+](=O)[O-])c12 + O", "type": "nitration of the aromatic ring with nitric acid", "delta_h_kj_per_mol": -103.9, "delta_g_kj_per_mol": -96.7}